# Geometry, computed (isolated molecules, Å, at the energy minimum)

28
C10H10N6OS
H 2.6890 -3.2587 0.9241
C 1.8079 -3.1090 0.3263
H 1.2578 2.1359 1.7927
C 0.8421 -2.1255 0.3669
N 1.6085 0.8867 -2.4175
C -0.4416 1.3391 -1.1376
C -1.8121 1.7313 -0.6804
C 0.5391 1.3487 2.0426
N 0.3697 -3.5851 -1.3335
C 0.7651 -1.0032 1.3038
H 0.8448 0.9019 2.9876
N -1.7743 3.0747 -0.0823
H -0.9593 2.4958 1.5162
H -2.7116 3.3577 0.1766
N 1.6925 0.4794 -1.2011
C -1.2495 -1.8495 -1.0687
N 1.4866 -3.9323 -0.6956
N -2.2381 -1.3128 -1.3424
S 0.1112 1.5853 -2.7181
H 1.9898 -4.7402 -1.0129
H 0.8786 -1.2433 2.3549
C -0.0303 -2.4855 -0.6915
C 0.5691 0.7127 -0.4443
H -1.4353 3.7515 -0.7544
O -0.7477 1.8878 2.2466
H -2.1330 1.0283 0.0860
H -2.5089 1.6446 -1.5155
C 0.5899 0.2839 0.9714

Structure: N#Cc1n[nH]cc1/C=C(/CO)c1nnsc1CN

19
C6H8N4O
H -2.4326 1.1685 0.0540
H 0.3468 1.7604 0.0326
H 0.0828 1.2029 2.4494
H 2.5838 -2.4110 -1.9241
C 0.2220 -0.5401 -1.6197
C 1.0593 -0.1424 -0.5581
N -2.0986 0.4530 -2.1405
H 0.5130 -0.4697 2.1079
C -1.0551 -0.0154 -1.9605
N 2.1406 -0.9208 -0.6032
H 1.8446 1.2448 0.8029
N 1.9164 -1.7153 -1.6408
N 0.7919 -1.5444 -2.2955
C -1.4019 0.1389 1.3588
H -1.4805 -0.6480 0.6047
O -2.0378 1.3272 0.9140
C 0.0527 0.4256 1.6851
H -1.9091 -0.2232 2.2551
C 0.8617 0.9091 0.4779

Structure: N#Cc1n[nH]nc1CCCO

39
C14H18BrN5S
H -4.2325 -1.4936 1.7479
H -1.5046 -2.9571 0.0726
C 1.8576 5.8287 -1.3358
Br -2.1130 2.7219 -0.6137
C -2.6577 -1.1775 0.1419
H 1.7354 -0.2519 -1.2564
C -2.4984 -1.0673 -1.3615
H -0.5091 -1.5547 -2.1798
S 3.2613 1.4315 0.3959
C 1.9608 2.4598 -0.1361
C -2.0314 -2.0831 1.9491
H 1.1041 -2.3983 0.7898
C 2.4127 -0.1573 0.7952
H -2.5224 -0.1786 0.5666
C -0.9396 -0.8820 -1.4309
C 1.4178 4.5134 -0.9153
C -3.4219 -1.9894 1.2224
N 2.3688 3.6786 -0.5257
H -3.0151 -0.2306 -1.8271
H 0.2429 1.1266 0.1475
C 0.6080 2.1012 -0.1491
H 1.5147 0.0958 1.3574
C 0.9100 -1.9109 -0.1671
N 0.1006 4.2977 -0.9686
H -2.7936 -1.9863 -1.8667
C 2.0405 -0.9336 -0.4614
H 4.1304 -1.1895 1.1834
C -1.4386 -1.9523 0.5255
H 2.9295 -1.4580 -0.8179
H 0.8723 -2.6943 -0.9384
N -0.3573 -1.2001 -0.0742
H 3.4595 -0.5093 2.5157
N 2.2067 6.8788 -1.6705
N 3.2545 -0.9659 1.6378
H -1.8049 -2.9799 2.5193
H -3.7482 -2.9666 0.8703
C -0.2643 3.0893 -0.5776
H -0.6810 0.1379 -1.7155
H -1.8543 -1.1929 2.5506

Structure: N#Cc1nc(Br)cc(S[C@H](N)CCN2CC[C@H]3CC[C@@H]32)n1

39
C14H18BrN5S
H 3.8309 2.2059 0.7528
H 2.4250 3.0898 1.3590
C -4.7148 1.3224 0.7945
N -4.8671 -0.9986 1.1778
C -0.8591 0.1783 -1.9028
H 1.4336 -1.4418 -1.2969
C 2.3238 -1.1876 1.9358
N -1.7552 0.8684 -2.7741
C 1.9838 1.7579 -0.3566
S -1.3315 -1.5826 -1.5140
H 1.2992 -1.2980 2.2866
C -4.3900 -2.2138 0.9274
C -2.7088 -1.3426 -0.4853
H -0.8434 0.6699 -0.9344
H 2.8416 -0.0104 3.8291
N -5.1015 2.3978 0.9704
H -2.9454 -3.4620 -0.0701
H 1.3890 1.0152 2.1247
H -1.8638 0.3924 -3.6595
N 1.5381 0.3249 -0.2439
N -3.1732 -0.1067 -0.2620
H 2.7919 -2.1608 1.8129
C 2.7632 2.1376 0.9563
C 2.4327 -0.1705 0.7747
H 4.1589 -0.1775 2.6406
C 2.4280 0.9210 1.7968
H 2.5902 -0.2915 -1.9770
H 2.6407 1.8733 -1.2266
Br -5.2608 -3.6501 1.7723
C 1.5968 -0.3835 -1.5073
C -3.3123 -2.4628 0.1038
H 0.7803 1.1497 -2.7863
C 0.5457 0.1281 -2.4832
H 1.1162 2.3994 -0.5087
H 3.4586 -0.2703 0.3746
C 3.0814 -0.0946 2.7732
C -4.2191 -0.0185 0.5577
H -2.6620 0.9728 -2.3408
H 0.5586 -0.4807 -3.3914

Structure: N#Cc1nc(Br)cc(S[C@H](N)CCN2CC[C@@H]3CC[C@H]32)n1